Computed enthalpies of isomers (gas phase, 298.15 K, ±0.2 kcal/mol):

**C16H23F3O2**

isomer: relative enthalpy (kcal/mol)
C[C@H]1[C@@H]2CC[C@]12CC(=O)[C@H]1CCC[C@@H](OC(F)(F)F)CC1: 0.4
C[C@H]1[C@@H]2CC[C@]12CC(=O)[C@@H]1CCC[C@@H](OC(F)(F)F)CC1: 0.2
C[C@H]1[C@@H]2CC[C@]12CC(=O)[C@H]1CCC[C@H](OC(F)(F)F)CC1: 0.0

**C7H11FO**

F[C@H]1CO[C@@H](C2CC2)C1: 0.6
F[C@H]1CO[C@H](C2CC2)C1: 0.0

**C7H12N2**

N#CC[C@H]1CC[C@H]1CN: 2.3
N#CC[C@H]1CC[C@@H]1CN: 0.0

**C13H15N3O4S2**

O=C(O)[C@H]1S[C@H](/C=C/[C@H]2CCC[C@H]2[N+](=O)[O-])Cc2snnc21: 2.4
O=C(O)[C@H]1S[C@H](/C=C/[C@@H]2CCC[C@H]2[N+](=O)[O-])Cc2snnc21: 2.3
O=C(O)[C@H]1S[C@H](/C=C\[C@@H]2CCC[C@H]2[N+](=O)[O-])Cc2snnc21: 1.2
O=C(O)[C@H]1S[C@H](/C=C\[C@H]2CCC[C@@H]2[N+](=O)[O-])Cc2snnc21: 0.0

**C8H14O2S**

C1CO[C@H]2SCOCC[C@@H]2C1: 0.6
C1CO[C@H]2SCOCC[C@H]2C1: 0.0

**C9H6FN3S**

Fc1ccnc(/C=C\c2cscn2)n1: 5.2
Fc1ccnc(/C=C/c2cscn2)n1: 0.0